Molecules in contact (calculated, gas phase, best geometry found, against the relaxed molecules far apart, ±0.4 kJ/mol)

pair                        binding energy (kJ/mol)  closest contact
C#N with CCCC               6.2                      H···H 2.77 Å
NCCC(=O)S with C#C          7.8                      N···H 2.26 Å
C=CP with FC(F)F            10.8                     H···H 2.72 Å
CC[C@@H](Cl)CO with C=C     12.7                     H···C 2.49 Å
C1=COC=CC1 with CN(C)C      14.3                     H···N 2.56 Å
[C-]#[N+]C with Clc1ccccc1  16.0                     H···C 2.84 Å
C=NCBr with CBr             16.7                     N···H 2.51 Å
O=C=C[N+](=O)[O-] with N    18.5                     O···H 2.43 Å
O=C(Cl)CCF with c1ccncc1    27.4                     O···H 2.57 Å
O=NCCBr with F              31.4                     N···H 1.82 Å
C=C[C@@H](F)C=O with NC=O   34.6                     O···H 1.99 Å
NC(=S)NC=O with N           44.0                     H···N 1.89 Å